Geometry, computed (gas phase, Å, at the energy minimum):

**CS[C@](Oc1cn([C@@H](C)n2cnnn2)cn1)(OC(F)F)C(C)=O, C11H14F2N6O3S**

Rotational constants (GHz): 0.437, 0.132, 0.119

37
CS[C@](Oc1cn([C@@H](C)n2cnnn2)cn1)(OC(F)F)C(C)=O C11H14F2N6O3S
C 3.9040 -0.7719 1.5112
S 3.4903 -2.2338 0.5436
C 2.0099 -1.6456 -0.3461
O 1.1367 -1.0925 0.5901
C 0.0689 -0.4050 0.0951
C -0.8484 0.2534 0.8628
N -1.7354 0.7777 -0.0604
C -2.9217 1.5480 0.2243
C -3.8949 0.7993 1.1134
N -2.5632 2.8284 0.8175
C -2.3340 4.0196 0.2433
N -1.9616 4.8751 1.1633
N -1.9523 4.1725 2.3280
N -2.3068 2.9488 2.1339
C -1.3021 0.4086 -1.2915
N -0.2093 -0.3189 -1.2317
O 1.4571 -2.7530 -1.0134
C 0.8403 -3.6827 -0.2176
F -0.4925 -3.4769 -0.2293
F 1.0550 -4.8839 -0.7693
C 2.4967 -0.6342 -1.4007
C 2.7460 -1.1547 -2.7815
O 2.7182 0.4985 -1.0452
H 4.1032 0.0728 0.8586
H 3.1012 -0.5362 2.2016
H 4.8023 -1.0377 2.0635
H -0.9341 0.4215 1.9194
H -3.3788 1.7757 -0.7375
H -4.7845 1.4018 1.2798
H -3.4395 0.5803 2.0746
H -4.1711 -0.1322 0.6257
H -2.4511 4.2198 -0.8063
H -1.8237 0.6867 -2.1918
H 1.1935 -3.6709 0.8100
H 3.2342 -0.3806 -3.3644
H 3.3580 -2.0540 -2.7463
H 1.7895 -1.4235 -3.2266

**CC(C)c1cc(OC(F)(F)F)[nH]n1, C7H9F3N2O**

Rotational constants (GHz): 1.910, 0.389, 0.370

22
CC(C)c1cc(OC(F)(F)F)[nH]n1 C7H9F3N2O
C 0.0232 2.5680 -1.2336
C 0.4697 1.9184 0.0747
C -0.4851 2.2718 1.2122
C 0.5913 0.4360 -0.0859
C -0.4352 -0.4967 -0.3746
C 0.2229 -1.6948 -0.4276
O -0.2158 -2.9589 -0.7334
C -0.6932 -3.6836 0.3115
F -1.0635 -4.8551 -0.1609
F -1.7348 -3.1031 0.8930
F 0.2354 -3.8711 1.2472
N 1.5285 -1.4675 -0.1912
N 1.7754 -0.1600 0.0229
H -0.0411 3.6501 -1.1223
H -0.9620 2.2020 -1.5265
H 0.7205 2.3439 -2.0392
H 1.4690 2.2782 0.3249
H -1.4929 1.9152 0.9943
H -0.5348 3.3522 1.3453
H -0.1630 1.8227 2.1502
H -1.4855 -0.3271 -0.5252
H 2.2712 -2.1407 -0.1558

**O=C(O)CCCCC(F)(F)F, C6H9F3O2**

Rotational constants (GHz): 2.532, 0.398, 0.384

20
O=C(O)CCCCC(F)(F)F C6H9F3O2
O -2.5211 -0.3748 -0.8925
C -2.5752 0.3885 0.0359
O -3.6586 0.4854 0.8331
C -1.4985 1.3553 0.4468
C -0.1810 1.1063 -0.2675
C 0.5081 -0.1680 0.2019
C 1.8057 -0.4026 -0.5569
C 2.5440 -1.6226 -0.0857
F 2.8825 -1.5349 1.2091
F 3.6779 -1.8060 -0.7748
F 1.8146 -2.7369 -0.2240
H -4.3056 -0.1435 0.4896
H -1.8819 2.3545 0.2308
H -1.3868 1.3014 1.5305
H 0.4780 1.9594 -0.0955
H -0.3633 1.0496 -1.3416
H 0.7192 -0.0965 1.2707
H -0.1557 -1.0196 0.0540
H 1.6128 -0.5374 -1.6208
H 2.4849 0.4426 -0.4431

**O=N[C@H](CO)Cc1ccc(Cl)cc1, C9H10ClNO2**

Rotational constants (GHz): 1.457, 0.330, 0.322

23
O=N[C@H](CO)Cc1ccc(Cl)cc1 C9H10ClNO2
O -1.9152 0.7242 -2.0967
N -0.7392 0.5967 -2.3436
C -0.1468 -0.6963 -1.8836
C -1.1108 -1.5774 -1.1163
O -2.1225 -2.1186 -1.9424
C 1.1383 -0.3481 -1.1215
C 0.8835 0.2651 0.2306
C 0.9539 -0.5077 1.3884
C 0.6863 0.0397 2.6377
C 0.3431 1.3812 2.7258
Cl 0.0071 2.0745 4.2758
C 0.2702 2.1767 1.5903
C 0.5427 1.6132 0.3500
H 0.1318 -1.1846 -2.8228
H -1.5353 -1.0202 -0.2785
H -0.5588 -2.4227 -0.7064
H -2.7343 -1.4053 -2.1358
H 1.7226 0.3353 -1.7383
H 1.7198 -1.2629 -1.0077
H 1.2249 -1.5532 1.3180
H 0.7435 -0.5617 3.5325
H 0.0065 3.2198 1.6802
H 0.4888 2.2324 -0.5358

**C[C@H]1CC[C@H](SCN)C[C@@H]1N(C)C, C10H22N2S**

Rotational constants (GHz): 1.135, 0.374, 0.323

35
C[C@H]1CC[C@H](SCN)C[C@@H]1N(C)C C10H22N2S
C -1.7160 -0.2830 2.5594
C -0.8227 0.3298 1.4922
C 0.6504 0.2018 1.8782
C 1.5832 0.8059 0.8341
C 1.3446 0.1667 -0.5266
S 2.3632 0.8836 -1.8448
C 4.0242 0.3052 -1.3587
N 4.2799 -1.1138 -1.4207
C -0.1184 0.3179 -0.9287
C -1.0460 -0.3131 0.1199
N -2.4605 -0.3304 -0.2539
C -3.0278 0.9768 -0.5263
C -2.7386 -1.2423 -1.3455
H -1.5125 0.1645 3.5328
H -2.7688 -0.1507 2.3224
H -1.5278 -1.3559 2.6367
H -1.0447 1.3999 1.4116
H 0.8875 -0.8597 2.0115
H 0.8146 0.6809 2.8453
H 2.6220 0.6817 1.1441
H 1.4016 1.8803 0.7452
H 1.5768 -0.9023 -0.4737
H 4.2434 0.6605 -0.3544
H 4.6916 0.8232 -2.0447
H 3.7197 -1.6111 -0.7422
H 4.0324 -1.4752 -2.3324
H -0.2782 -0.1423 -1.9048
H -0.3445 1.3832 -1.0299
H -0.7626 -1.3687 0.2198
H -2.8561 1.6481 0.3124
H -2.6283 1.4482 -1.4356
H -4.1047 0.8704 -0.6537
H -2.3401 -2.2286 -1.1101
H -2.3186 -0.9202 -2.3097
H -3.8177 -1.3312 -1.4691